# Computed bond strengths of CPOc1ccccc1 (gas phase, 298.15 K, ±0.5 kcal/mol)

| bond | radicals formed | bond dissociation enthalpy (kcal/mol) |
| --- | --- | --- |
| C-P | [CH3] (methyl radical) + [PH]Oc1ccccc1 | 71.7 |
| O-P | C[PH] + [O]c1ccccc1 (phenoxy radical) | 63.7 |
| C-O | CP[O] + [c]1ccccc1 (phenyl radical) | 72.8 |
| C-H | [CH2]POc1ccccc1 + [H] (hydrogen atom) | 98.3 |
| P-H | C[P]Oc1ccccc1 + [H] (hydrogen atom) | 76.0 |
| C-H | CPOc1[c]cccc1 + [H] (hydrogen atom) | 112.4 |
| C-H | CPOc1c[c]ccc1 + [H] (hydrogen atom) | 112.6 |
| C-H | CPOc1cc[c]cc1 + [H] (hydrogen atom) | 113.6 |